**Computed enthalpies of homolysis (isolated molecules, 298.15 K, some bonds left out, machine-learned potential, ±0.6 kcal/mol)**

**CN(C)CC(C)(C)C(F)(F)F**

| bond | radicals formed | enthalpy of homolysis (kcal/mol) |
| --- | --- | --- |
| C-F | CN(C)CC(C)(C)[C](F)F + fluorine atom ([F]) | 127.6 |
| C-H | [CH2]C(C)(CN(C)C)C(F)(F)F + hydrogen atom ([H]) | 102.9 |
| C-C | C[C](C)CN(C)C + F[C](F)F | 96.1 |
| C-H | CN(C)[CH]C(C)(C)C(F)(F)F + hydrogen atom ([H]) | 94.3 |
| C-H | [CH2]N(C)CC(C)(C)C(F)(F)F + hydrogen atom ([H]) | 91.8 |
| C-C | C[C](CN(C)C)C(F)(F)F + methyl radical ([CH3]) | 87.1 |
| C-N | C[N]C + [CH2]C(C)(C)C(F)(F)F | 78.1 |
| C-C | [CH2]N(C)C + C[C](C)C(F)(F)F | 78.0 |
| C-N | methyl radical ([CH3]) + C[N]CC(C)(C)C(F)(F)F | 75.6 |

**O=C(Nc1ccccc1)Nc1ccncn1**

| bond | radicals formed | enthalpy of homolysis (kcal/mol) |
| --- | --- | --- |
| C-H | O=C(Nc1ccccc1)Nc1[c]cncn1 + hydrogen atom ([H]) | 114.7 |
| C-H | O=C(Nc1cc[c]cc1)Nc1ccncn1 + hydrogen atom ([H]) | 113.4 |
| C-H | O=C(Nc1[c]cccc1)Nc1ccncn1 + hydrogen atom ([H]) | 113.3 |
| C-H | O=C(Nc1c[c]ccc1)Nc1ccncn1 + hydrogen atom ([H]) | 112.5 |
| C-N | [NH]C(=O)Nc1ccccc1 + [c]1ccncn1 | 109.5 |
| C-H | O=C(Nc1ccccc1)Nc1ccn[c]n1 + hydrogen atom ([H]) | 109.0 |
| C-H | O=C(Nc1ccccc1)Nc1c[c]ncn1 + hydrogen atom ([H]) | 108.1 |
| N-H | O=C([N]c1ccncn1)Nc1ccccc1 + hydrogen atom ([H]) | 106.9 |
| N-H | O=C([N]c1ccccc1)Nc1ccncn1 + hydrogen atom ([H]) | 94.7 |
| C-N | O=[C]Nc1ccccc1 + [NH]c1ccncn1 | 92.4 |
| C-N | O=[C]Nc1ccncn1 + [NH]c1ccccc1 | 85.6 |